Conformers of CN(C)CC(=O)N(C)CCO (computed, isolated molecules, atoms numbered as in the SMILES, hydrogens last, machine-learned potential, ±0.1 kcal/mol):

conformer: shape | ΔE (kcal/mol)
- 1: C1-N2-C4-C5 171°; N2-C4-C5-O6 103°; C4-C5-N7-C8 175°; C5-N7-C9-C10 101°; N7-C9-C10-O11 -56°; hydrogen bond O11-H···N2 1.88 Å | 0.00
- 2: C1-N2-C4-C5 -179°; N2-C4-C5-O6 112°; C4-C5-N7-C8 3°; C5-N7-C9-C10 -86°; N7-C9-C10-O11 58°; hydrogen bond O11-H···O6 1.97 Å | 1.72
- 3: C1-N2-C4-C5 176°; N2-C4-C5-O6 122°; C4-C5-N7-C8 -10°; C5-N7-C9-C10 87°; N7-C9-C10-O11 -63°; hydrogen bond O11-H···O6 1.92 Å | 2.14
- 4: C1-N2-C4-C5 65°; N2-C4-C5-O6 1°; C4-C5-N7-C8 -15°; C5-N7-C9-C10 86°; N7-C9-C10-O11 -53°; hydrogen bond O11-H···O6 2.04 Å | 4.00